Computed bond lengths and angles (isolated molecules, atoms numbered as in the SMILES, hydrogens last):

O=C(S)CC(=O)Oc1ccccc1

bond: length (Å)
- O1=C2: 1.201
- C2-S3: 1.781
- C2-C4: 1.519
- C4-C5: 1.506
- C5=O6: 1.196
- C5-O7: 1.354
- O7-C8: 1.397
- C8:C9: 1.383
- C9:C10: 1.392
- C10:C11: 1.390
- C11:C12: 1.392
- C12:C13: 1.389
- C13:C8: 1.385

angle: value (degrees)
- O1-C2-S3: 123.5
- O1-C2-C4: 123.8
- S3-C2-C4: 112.7
- C2-C4-C5: 109.5
- C4-C5-O6: 125.3
- C4-C5-O7: 109.6
- O6-C5-O7: 125.1
- C5-O7-C8: 116.6
- O7-C8-C9: 118.4
- O7-C8-C13: 119.4
- C9-C8-C13: 122.2
- C8-C9-C10: 118.7
- C9-C10-C11: 120.2
- C10-C11-C12: 120.0

O=C(S)CC(=O)c1ccc(F)cc1

bond: length (Å)
- O1=C2: 1.204
- C2-S3: 1.774
- C2-C4: 1.521
- C4-C5: 1.522
- C5=O6: 1.216
- C5-C7: 1.484
- C7:C8: 1.398
- C8:C9: 1.384
- C9:C10: 1.387
- C10-F11: 1.338
- C10:C12: 1.382
- C12:C13: 1.389
- C13:C7: 1.397

angle: value (degrees)
- O1-C2-S3: 120.2
- O1-C2-C4: 122.9
- S3-C2-C4: 116.8
- C2-C4-C5: 111.5
- C4-C5-O6: 119.6
- C4-C5-C7: 118.7
- O6-C5-C7: 121.8
- C5-C7-C8: 118.2
- C5-C7-C13: 122.1
- C8-C7-C13: 119.7
- C7-C8-C9: 120.5
- C8-C9-C10: 118.3
- C9-C10-F11: 118.6
- C9-C10-C12: 122.7

O=C(S)CC(=O)c1ccc([N+](=O)[O-])cc1

bond: length (Å)
- O1=C2: 1.204
- C2-S3: 1.776
- C2-C4: 1.520
- C4-C5: 1.524
- C5=O6: 1.211
- C5-C7: 1.494
- C7:C8: 1.396
- C8:C9: 1.390
- C9:C10: 1.384
- C10-N11: 1.472
- N11=O12: 1.221
- N11-O13: 1.221
- C10:C14: 1.388
- C14:C15: 1.384
- C15:C7: 1.398

angle: value (degrees)
- O1-C2-S3: 123.5
- O1-C2-C4: 123.5
- S3-C2-C4: 113.0
- C2-C4-C5: 111.5
- C4-C5-O6: 120.0
- C4-C5-C7: 118.9
- O6-C5-C7: 121.1
- C5-C7-C8: 122.3
- C5-C7-C15: 117.7
- C8-C7-C15: 120.0
- C7-C8-C9: 120.1
- C8-C9-C10: 118.4
- C9-C10-N11: 118.6
- C9-C10-C14: 122.7